# Bonds broken and formed, computed (gas phase, 298.15 K, bond dissociation enthalpies in kJ/mol, from a machine-learned potential, ±2 kJ/mol)

CC1CCC(C(=O)O)C1 + O -> CO + O=C(O)C1CCCC1; broken C-C in CC1CCC(C(=O)O)C1 364.0, O-H in O 496.4; formed C-O in CO 384.1, C-H in O=C(O)C1CCCC1 405.1; ΔH 860.4 - 789.2 = 71.2 kJ/mol

CC1CCC(C=O)C1 + O -> O=CC1CCC(O)C1 + C; broken C-C in CC1CCC(C=O)C1 363.7, O-H in O 496.4; formed C-O in O=CC1CCC(O)C1 395.1, C-H in C 438.0; ΔH 860.1 - 833.1 = 27.0 kJ/mol